## Calculated reaction thermochemistry (isolated molecules, 298.15 K, machine-learned potential, ±0.02 eV)

reaction	type	reaction enthalpy (eV)
ethane (CC) + COC(C)(C)C ⇌ CCC(C)(C)OC + methane (C)	reverse of the exchange of groups with methane	-0.097
CCC(C)(C)OCCl + hydrogen chloride (Cl) ⇌ CCC(C)(C)OC + chlorine (ClCl)	reverse of the chlorination of a saturated carbon	1.387
propane (CCC) + COC(C)C ⇌ CCC(C)(C)OC + methane (C)	reverse of the exchange of groups with methane	-0.210
COC(C)(C)C(C)Cl + hydrogen chloride (Cl) ⇌ CCC(C)(C)OC + chlorine (ClCl)	reverse of the chlorination of a saturated carbon	1.329
ON=Cc1cc(S)no1 + water (O) ⇌ O=Cc1cc(S)no1 + hydroxylamine (NO)	reverse of the oxime formation	0.672
OCc1cc(S)no1 ⇌ O=Cc1cc(S)no1 + hydrogen ([H][H])	reverse of the hydrogenation of the C=O bond	0.779
O=C(O)c1cc(S)no1 + water (O) ⇌ O=Cc1cc(S)no1 + hydrogen peroxide (OO)	reverse of the oxidation of the C(=O)-H group with hydrogen peroxide	3.722
formaldehyde (C=O) + Cc1cc(S)no1 ⇌ O=Cc1cc(S)no1 + methane (C)	reverse of the exchange of groups with methane	-0.243
OC(O)c1cc(S)no1 ⇌ O=Cc1cc(S)no1 + water (O)	reverse of the hydration of the carbonyl group	0.259
O=Cc1onc(S)c1Cl + hydrogen chloride (Cl) ⇌ O=Cc1cc(S)no1 + chlorine (ClCl)	reverse of the chlorination of the aromatic ring	1.017
O=Cc1onc(S)c1[N+](=O)[O-] + water (O) ⇌ O=Cc1cc(S)no1 + nitric acid (O[N+](=O)[O-])	reverse of the nitration of the aromatic ring with nitric acid	0.879
COC(O)c1cc(S)no1 ⇌ O=Cc1cc(S)no1 + methanol (CO)	reverse of the addition of methanol to the carbonyl group	0.472